## Calculated bond dissociation enthalpies (isolated molecules, 298.15 K, ±1.8 kJ/mol)

### COCCCN

bond: radicals formed; bond dissociation enthalpy (kJ/mol)
C-H: COC[CH]CN + hydrogen atom ([H]); 421.2
N-H: COCCC[NH] + hydrogen atom ([H]); 414.1
C-H: [CH2]OCCCN + hydrogen atom ([H]); 402.4
C-H: CO[CH]CCN + hydrogen atom ([H]); 397.0
C-H: COCC[CH]N + hydrogen atom ([H]); 379.5
C-C: [CH2]OC + [CH2]CN; 363.9
C-O: methoxy radical (C[O]) + [CH2]CCN; 360.3
C-N: [CH2]CCOC + amino radical ([NH2]); 359.1
C-O: methyl radical ([CH3]) + NCCC[O]; 347.5
C-C: [CH2]COC + [CH2]N; 347.4

### ethynylcyclobutane (C#CC1CCC1)

C-H: [C]#CC1CCC1 + hydrogen atom ([H]); 556.8
C-C: [C]#C + [CH]1CCC1; 528.1
C-H: C#CC1[CH]CC1 + hydrogen atom ([H]); 424.4
C-H: C#CC1C[CH]C1 + hydrogen atom ([H]); 420.1
C-H: C#C[C]1CCC1 + hydrogen atom ([H]); 370.6